Isomers (computed, isolated molecules, 298.15 K):

C14H22ClFN2O3S (±0.014 eV):

isomer: ΔH relative to the lowest isomer listed (eV)
CC(=O)N1CO[C@@H](C[C@@]23C[C@@H](Cl)C[C@H]2CCN3)[C@@](O)(F)[C@H]1S: 0.567
CC(=O)N1CO[C@@H](C[C@@]23C[C@@H](Cl)C[C@H]2CCN3)[C@@](O)(F)[C@@H]1S: 0.560
CC(=O)N1CO[C@@H](C[C@@]23C[C@@H](Cl)C[C@@H]2CCN3)[C@@](O)(F)[C@H]1S: 0.024
CC(=O)N1CO[C@@H](C[C@@]23C[C@@H](Cl)C[C@@H]2CCN3)[C@@](O)(F)[C@@H]1S: 0.000

C6H3ClN4O2 (±0.02 eV):

Clc1cnoc1/N=C/c1ncno1: 1.891
N#CC(=O)c1c(O)nnc(N)c1Cl: 0.000

C10H10F3NO2 (±0.03 eV):

CC(=O)NCOc1cccc(C(F)(F)F)c1: 0.147
Nc1ccc(CC(=O)OCC(F)(F)F)cc1: 0.000

C10H10N2O3 (±0.011 eV):

NC(=O)CC(=O)/N=C\Oc1ccccc1: 0.013
NC(=O)CC(=O)/N=C/Oc1ccccc1: 0.000